Proton affinities of c1ccc(COc2cccc(C3CC3)c2)cc1 (calculated, isolated molecules, 298.15 K, ±3 kJ/mol)

ion formed: atom | proton affinity (kJ/mol)
c1ccc(C[OH+]c2cccc(C3CC3)c2)cc1: O | 828